**Conformers (computed, gas phase, atoms numbered as in the SMILES, hydrogens last, ±0.1 kcal/mol)**

CO/C(CC(C)C)=N/C[SiH3]

conformer: shape, energy above the lowest (kcal/mol)
1: C1-O2-C3-C4 -178°; O2-C3-C4-C5 102°; C3-C4-C5-C6 -55°; C3-N8-C9-Si10 113°, 0.00
2: C1-O2-C3-C4 -178°; O2-C3-C4-C5 71°; C3-C4-C5-C6 -175°; C3-N8-C9-Si10 -94°, 0.09
3: C1-O2-C3-C4 178°; O2-C3-C4-C5 -98°; C3-C4-C5-C6 -177°; C3-N8-C9-Si10 100°, 0.28
4: C1-O2-C3-C4 179°; O2-C3-C4-C5 45°; C3-C4-C5-C6 -177°; C3-N8-C9-Si10 100°, 0.56

CO/C(CC(C)C)=N/Cc1ccc(C)cc1

1: C1-O2-C3-C4 -178°; O2-C3-C4-C5 69°; C3-C4-C5-C6 63°; C3-N8-C9-C10 -78°; N8-C9-C10-C11 -27°, 0.00
2: C1-O2-C3-C4 178°; O2-C3-C4-C5 -94°; C3-C4-C5-C6 61°; C3-N8-C9-C10 95°; N8-C9-C10-C11 174°, 0.31
3: C1-O2-C3-C4 179°; O2-C3-C4-C5 -95°; C3-C4-C5-C6 -172°; C3-N8-C9-C10 89°; N8-C9-C10-C11 -134°, 0.31
4: C1-O2-C3-C4 -178°; O2-C3-C4-C5 95°; C3-C4-C5-C6 175°; C3-N8-C9-C10 -84°; N8-C9-C10-C11 -36°, 0.33
5: C1-O2-C3-C4 179°; O2-C3-C4-C5 -61°; C3-C4-C5-C6 -58°; C3-N8-C9-C10 171°; N8-C9-C10-C11 32°, 0.53

CO/C(CC(C)C)=N\Cc1ccc(C)cc1

1: C1-O2-C3-C4 -1°; O2-C3-C4-C5 174°; C3-C4-C5-C6 -71°; C3-N8-C9-C10 84°; N8-C9-C10-C11 65°, 0.00
2: C1-O2-C3-C4 1°; O2-C3-C4-C5 171°; C3-C4-C5-C6 166°; C3-N8-C9-C10 81°; N8-C9-C10-C11 66°, 0.00
3: C1-O2-C3-C4 22°; O2-C3-C4-C5 75°; C3-C4-C5-C6 -176°; C3-N8-C9-C10 177°; N8-C9-C10-C11 17°, 0.05
4: C1-O2-C3-C4 36°; O2-C3-C4-C5 66°; C3-C4-C5-C6 59°; C3-N8-C9-C10 75°; N8-C9-C10-C11 -116°, 0.17
5: C1-O2-C3-C4 5°; O2-C3-C4-C5 -172°; C3-C4-C5-C6 -167°; C3-N8-C9-C10 174°; N8-C9-C10-C11 87°, 0.55

CO/C(CC(F)(F)F)=N/CC(=O)O

1: C1-O2-C3-C4 179°; O2-C3-C4-C5 -86°; C3-C4-C5-F6 -60°; C3-N9-C10-C11 79°; N9-C10-C11-O12 -26°, 0.00
2: C1-O2-C3-C4 -178°; O2-C3-C4-C5 86°; C3-C4-C5-F6 -60°; C3-N9-C10-C11 -174°; N9-C10-C11-O12 178°; hydrogen bond O13-H···N9 1.91 Å, 0.06
3: C1-O2-C3-C4 179°; O2-C3-C4-C5 -88°; C3-C4-C5-F6 -180°; C3-N9-C10-C11 95°; N9-C10-C11-O12 137°, 1.50